## Enthalpies of homolysis (calculated, isolated molecules, 298.15 K, ±0.5 kcal/mol)

### ClC=Cc1ccco1

bond: radicals formed, enthalpy of homolysis (kcal/mol)
C-C: [CH]=CCl + [c]1ccco1, 127.1
C-H: ClC=Cc1c[c]co1 + [H], 120.1
C-H: ClC=Cc1cc[c]o1 + [H], 120.0
C-H: ClC=Cc1[c]cco1 + [H], 119.7
C-H: Cl[C]=Cc1ccco1 + [H], 109.9
C-H: ClC=[C]c1ccco1 + [H], 104.6
C-Cl: [Cl] + [CH]=Cc1ccco1, 96.3

### C#CC1CCCC(C)N1

C-H: [C]#CC1CCCC(C)N1 + [H], 131.9
C-C: [C]#C + CC1CCC[CH]N1, 117.1
C-H: C#CC1CCCC([CH2])N1 + [H], 102.7
C-H: C#CC1[CH]CCC(C)N1 + [H], 101.2
C-H: C#CC1CC[CH]C(C)N1 + [H], 100.6
C-H: C#CC1C[CH]CC(C)N1 + [H], 99.4
N-H: C#CC1CCCC(C)[N]1 + [H], 97.1
C-H: C#CC1CCC[C](C)N1 + [H], 92.2
C-C: C#CC1CCC[CH]N1 + [CH3], 84.5
C-H: C#C[C]1CCCC(C)N1 + [H], 81.1